## Bond lengths and angles of C#C[C@H]1Nc2nc([C@@H](Oc3ncncn3)B(O)O)nnc21, computed (isolated molecules, atoms numbered as in the SMILES, hydrogens last)

bond: length (Å)
C1#C2: 1.204
C2-C3: 1.451
C3-N4: 1.518
N4-C5: 1.383
C5:N6: 1.299
N6:C7: 1.370
C7-C8: 1.507
C8-O9: 1.430
O9-C10: 1.331
C10:N11: 1.328
N11:C12: 1.332
C12:N13: 1.327
N13:C14: 1.337
C14:N15: 1.325
C8-B16: 1.610
B16-O17: 1.352
B16-O18: 1.346
C7:N19: 1.327
N19:N20: 1.376
N20:C21: 1.288
C21-C3: 1.533
C21:C5: 1.403
N15:C10: 1.332
C1-H22: 1.062
C3-H23: 1.087
N4-H24: 1.009
C8-H25: 1.093
C12-H26: 1.082
C14-H27: 1.082
O17-H28: 0.960
O18-H29: 0.968

angle: value (degrees)
C1-C2-C3: 179.1
C2-C3-N4: 114.7
C2-C3-C21: 116.1
N4-C3-C21: 84.5
C3-N4-C5: 90.8
N4-C5-N6: 139.6
N4-C5-C21: 94.9
N6-C5-C21: 125.5
C5-N6-C7: 107.7
N6-C7-C8: 117.7
N6-C7-N19: 129.0
C8-C7-N19: 113.3
C7-C8-O9: 111.9
C7-C8-B16: 113.4